Tautomeric equilibria (computed, gas phase, 298.15 K, ±0.018 eV):

| tautomer A | tautomer B | ΔH (A to B) (eV) | ΔG (A to B) (eV) |
| --- | --- | --- | --- |
| CC(=O)c1nn[nH]c1C | C=C(O)C1N=NN=C1C | 1.643 | 1.677 |
| CC(=O)c1nn[nH]c1C | C=C(O)c1nn[nH]c1C | 0.515 | 0.572 |
| CC(=O)c1nn[nH]c1C | CC(=O)C1N=NN=C1C | 1.123 | 1.139 |
| CC(=O)c1nn[nH]c1C | C=C(O)c1n[nH]nc1C | 0.375 | 0.438 |